**Conformers, calculated (gas phase, atoms numbered as in the SMILES, hydrogens last, from a machine-learned potential, ±0.1 kcal/mol)**

**O=[N+]([O-])c1ccc(C/N=C\C(F)F)cc1**

conformer: shape | relative energy (kcal/mol)
1: O1-N2-C4-C5 1°; C6-C7-C8-N9 -144°; C7-C8-N9-C10 144°; N9-C10-C11-F12 64° | 0.00
2: O1-N2-C4-C5 -179°; C6-C7-C8-N9 6°; C7-C8-N9-C10 151°; N9-C10-C11-F12 -179° | 0.04
3: O1-N2-C4-C5 1°; C6-C7-C8-N9 -57°; C7-C8-N9-C10 -112°; N9-C10-C11-F12 -177° | 0.12
4: O1-N2-C4-C5 1°; C6-C7-C8-N9 -158°; C7-C8-N9-C10 173°; N9-C10-C11-F12 -73° | 0.49
5: O1-N2-C4-C5 -180°; C6-C7-C8-N9 -53°; C7-C8-N9-C10 -68°; N9-C10-C11-F12 -55° | 1.09

**CP(C)[C@H]1C[C@H]2CCC[C@H]2CC[C@@H]1Br**

1: C1-P2-C4-C5 63° | 0.00
2: C1-P2-C4-C5 134° | 0.12
3: C1-P2-C4-C5 66° | 0.97
4: C1-P2-C4-C5 154° | 1.33
5: C1-P2-C4-C5 58° | 1.50

**CP(C)[C@H]1C[C@@H]2CCC[C@H]2CC[C@H]1Br**

1: C1-P2-C4-C5 61° | 0.00
2: C1-P2-C4-C5 157° | 0.25
3: C1-P2-C4-C5 -50° | 0.53
4: C1-P2-C4-C5 -88° | 0.71